Calculated bond lengths and angles (gas phase, atoms numbered as in the SMILES, hydrogens last)

CC(C)c1nc(S(C)(=O)=O)cc(C(N)=O)c1NOC(F)(F)F:

{"bond": "C1-C2", "length_angstrom": 1.529}
{"bond": "C2-C3", "length_angstrom": 1.526}
{"bond": "C2-C4", "length_angstrom": 1.506}
{"bond": "C4:N5", "length_angstrom": 1.332}
{"bond": "N5:C6", "length_angstrom": 1.327}
{"bond": "C6-S7", "length_angstrom": 1.783}
{"bond": "S7-C8", "length_angstrom": 1.761}
{"bond": "S7=O9", "length_angstrom": 1.430}
{"bond": "S7=O10", "length_angstrom": 1.435}
{"bond": "C6:C11", "length_angstrom": 1.379}
{"bond": "C11:C12", "length_angstrom": 1.395}
{"bond": "C12-C13", "length_angstrom": 1.501}
{"bond": "C13-N14", "length_angstrom": 1.351}
{"bond": "C13=O15", "length_angstrom": 1.223}
{"bond": "C12:C16", "length_angstrom": 1.402}
{"bond": "C16-N17", "length_angstrom": 1.414}
{"bond": "N17-O18", "length_angstrom": 1.457}
{"bond": "O18-C19", "length_angstrom": 1.357}
{"bond": "C19-F20", "length_angstrom": 1.328}
{"bond": "C19-F21", "length_angstrom": 1.330}
{"bond": "C19-F22", "length_angstrom": 1.321}
{"bond": "C16:C4", "length_angstrom": 1.413}
{"bond": "C1-H23", "length_angstrom": 1.091}
{"bond": "C1-H24", "length_angstrom": 1.089}
{"bond": "C1-H25", "length_angstrom": 1.089}
{"bond": "C2-H26", "length_angstrom": 1.087}
{"bond": "C3-H27", "length_angstrom": 1.088}
{"bond": "C3-H28", "length_angstrom": 1.089}
{"bond": "C3-H29", "length_angstrom": 1.089}
{"bond": "C8-H30", "length_angstrom": 1.086}
{"bond": "C8-H31", "length_angstrom": 1.085}
{"bond": "C8-H32", "length_angstrom": 1.088}
{"bond": "C11-H33", "length_angstrom": 1.080}
{"bond": "N14-H34", "length_angstrom": 1.001}
{"bond": "N14-H35", "length_angstrom": 1.004}
{"bond": "N17-H36", "length_angstrom": 1.020}

{"angle": "C1-C2-C3", "value_degrees": 110.9}
{"angle": "C1-C2-C4", "value_degrees": 109.9}
{"angle": "C3-C2-C4", "value_degrees": 110.6}
{"angle": "C2-C4-N5", "value_degrees": 116.3}
{"angle": "C2-C4-C16", "value_degrees": 122.5}
{"angle": "N5-C4-C16", "value_degrees": 121.2}
{"angle": "C4-N5-C6", "value_degrees": 118.7}
{"angle": "N5-C6-S7", "value_degrees": 116.1}
{"angle": "N5-C6-C11", "value_degrees": 124.9}
{"angle": "S7-C6-C11", "value_degrees": 119.0}
{"angle": "C6-S7-C8", "value_degrees": 102.8}
{"angle": "C6-S7-O9", "value_degrees": 108.6}
{"angle": "C6-S7-O10", "value_degrees": 106.4}
{"angle": "C8-S7-O9", "value_degrees": 108.4}

CC(C)c1nc2cnc(CC[C@](C)(N)c3cnccn3)cc2o1:

{"bond": "C1-C2", "length_angstrom": 1.521}
{"bond": "C2-C3", "length_angstrom": 1.531}
{"bond": "C2-C4", "length_angstrom": 1.488}
{"bond": "C4:N5", "length_angstrom": 1.288}
{"bond": "N5:C6", "length_angstrom": 1.397}
{"bond": "C6:C7", "length_angstrom": 1.386}
{"bond": "C7:N8", "length_angstrom": 1.334}
{"bond": "N8:C9", "length_angstrom": 1.348}
{"bond": "C9-C10", "length_angstrom": 1.501}
{"bond": "C10-C11", "length_angstrom": 1.536}
{"bond": "C11-C12", "length_angstrom": 1.537}
{"bond": "C12-C13", "length_angstrom": 1.531}
{"bond": "C12-N14", "length_angstrom": 1.458}
{"bond": "C12-C15", "length_angstrom": 1.535}
{"bond": "C15:C16", "length_angstrom": 1.400}
{"bond": "C16:N17", "length_angstrom": 1.332}
{"bond": "N17:C18", "length_angstrom": 1.334}
{"bond": "C18:C19", "length_angstrom": 1.387}
{"bond": "C19:N20", "length_angstrom": 1.333}
{"bond": "C9:C21", "length_angstrom": 1.396}
{"bond": "C21:C22", "length_angstrom": 1.378}
{"bond": "C22:O23", "length_angstrom": 1.359}
{"bond": "O23:C4", "length_angstrom": 1.381}
{"bond": "C22:C6", "length_angstrom": 1.388}
{"bond": "N20:C15", "length_angstrom": 1.335}
{"bond": "C1-H24", "length_angstrom": 1.089}
{"bond": "C1-H25", "length_angstrom": 1.088}
{"bond": "C1-H26", "length_angstrom": 1.089}
{"bond": "C2-H27", "length_angstrom": 1.093}
{"bond": "C3-H28", "length_angstrom": 1.088}
{"bond": "C3-H29", "length_angstrom": 1.090}
{"bond": "C3-H30", "length_angstrom": 1.089}
{"bond": "C7-H31", "length_angstrom": 1.082}
{"bond": "C10-H32", "length_angstrom": 1.091}
{"bond": "C10-H33", "length_angstrom": 1.089}
{"bond": "C11-H34", "length_angstrom": 1.091}
{"bond": "C11-H35", "length_angstrom": 1.092}
{"bond": "C13-H36", "length_angstrom": 1.089}
{"bond": "C13-H37", "length_angstrom": 1.090}
{"bond": "C13-H38", "length_angstrom": 1.091}
{"bond": "N14-H39", "length_angstrom": 1.016}
{"bond": "N14-H40", "length_angstrom": 1.013}
{"bond": "C16-H41", "length_angstrom": 1.081}
{"bond": "C18-H42", "length_angstrom": 1.082}
{"bond": "C19-H43", "length_angstrom": 1.082}
{"bond": "C21-H44", "length_angstrom": 1.080}

{"angle": "C1-C2-C3", "value_degrees": 111.6}
{"angle": "C1-C2-C4", "value_degrees": 110.7}
{"angle": "C3-C2-C4", "value_degrees": 109.7}
{"angle": "C2-C4-N5", "value_degrees": 128.8}
{"angle": "C2-C4-O23", "value_degrees": 115.8}
{"angle": "N5-C4-O23", "value_degrees": 115.4}
{"angle": "C4-N5-C6", "value_degrees": 104.0}
{"angle": "N5-C6-C7", "value_degrees": 132.7}
{"angle": "N5-C6-C22", "value_degrees": 108.9}
{"angle": "C7-C6-C22", "value_degrees": 118.4}
{"angle": "C6-C7-N8", "value_degrees": 120.6}
{"angle": "C7-N8-C9", "value_degrees": 119.9}
{"angle": "N8-C9-C10", "value_degrees": 115.6}
{"angle": "N8-C9-C21", "value_degrees": 123.7}